Calculated isomers (isolated molecules, 298.15 K, ±0.009 eV)

C10H17ClN6O5S:

isomer: enthalpy above the lowest of these (eV)
CO[C@@]1(C(=O)N(C)C)O[C@](Cl)(S(N)(=O)=O)C[C@@H]1Cc1nnn[nH]1: 0.000
CO[C@@]1(C(=O)N(C)C)O[C@](Cl)(S(N)(=O)=O)C[C@H]1Cc1nnn[nH]1: 0.086
CO[C@@]1(C(=O)N(C)C)O[C@@](Cl)(S(N)(=O)=O)C[C@@H]1Cc1nnn[nH]1: 0.135
CO[C@@]1(C(=O)N(C)C)O[C@@](Cl)(S(N)(=O)=O)C[C@H]1Cc1nnn[nH]1: 0.142

C7H12O3:

CC(=O)O[C@@H]1CCC[C@H]1O: 0.000
CC(=O)O[C@@H]1CCC[C@@H]1O: 0.078

C8H8O3:

O=C/C=C/[C@@H](O)c1ccco1: 0.000
O=C/C=C\[C@@H](O)c1ccco1: 0.091